Isomers, calculated (isolated molecules, 298.15 K, machine-learned potential, ±1.3 kJ/mol):

C3H5NO:

| isomer | enthalpy above the lowest of these (kJ/mol) |
| --- | --- |
| O=C1CCN1 | 0 |
| C1=NCCO1 | 24 |
| COCC#N | 61 |
| [C-]#[N+]CCO | 96 |
| N[C@@H]1CC1=O | 148 |

C14H22F3N3:

| isomer | enthalpy above the lowest of these (kJ/mol) |
| --- | --- |
| FC(F)(F)[C@@]1(/N=N/[C@H]2CC[C@@H]3CCCCC[C@@H]3C2)CN1 | 0 |
| FC(F)(F)[C@@]1(/N=N/[C@@H]2CC[C@H]3CCCCC[C@H]3C2)CN1 | 0 |
| FC(F)(F)[C@@]1(/N=N/[C@@H]2CC[C@@H]3CCCCC[C@H]3C2)CN1 | 6 |
| FC(F)(F)[C@@]1(/N=N/[C@H]2CC[C@H]3CCCCC[C@@H]3C2)CN1 | 9 |

C17H21N3OS:

| isomer | enthalpy above the lowest of these (kJ/mol) |
| --- | --- |
| O[C@@H](c1ccnnc1)c1cccc(CS[C@@H]2CCCCN2)c1 | 0 |
| O[C@@H](c1ccnnc1)c1cccc(CS[C@H]2CCCCN2)c1 | 10 |